Bonds broken and formed (computed, gas phase, 298.15 K, bond dissociation enthalpies in kJ/mol, from a machine-learned potential, ±2 kJ/mol)

ON1CCOC(F)C1 + N → NF + ON1CCOCC1
Broken: F-C in ON1CCOC(F)C1 480.3, N-H in N 448.6
Formed: F-N in NF 291.8, C-H in ON1CCOCC1 405.9
ΔH = 928.9 - 697.7 = 231.2 kJ/mol